Computed positions (Å), relaxed molecules. Atoms in the order of the SMILES, hydrogens last

**NC/C=C/C=C/C=C/c1ccc(F)cc1**

Bonds of each atom but hydrogen, with their lengths:
N1: C2 1.464, H16 1.012, H17 1.011
C2: N1 1.464, C3 1.493, H18 1.095, H19 1.092
C3: C2 1.493, C4 1.341, H20 1.085
C4: C3 1.341, C5 1.446, H21 1.087
C5: C4 1.446, C6 1.349, H22 1.086
C6: C5 1.349, C7 1.442, H23 1.085
C7: C6 1.442, C8 1.347, H24 1.084
C8: C7 1.347, C9 1.462, H25 1.086
C9: C8 1.462, C10 1.400, C15 1.399
C10: C9 1.400, C11 1.386, H26 1.080
C11: C10 1.386, C12 1.386, H27 1.080
C12: C11 1.386, F13 1.344, C14 1.381
F13: C12 1.344
C14: C12 1.381, C15 1.389, H28 1.079
C15: C9 1.399, C14 1.389, H29 1.082

C3=C4 E: C2 and C5 on opposite sides
C5=C6 E: C4 and C7 on opposite sides
C7=C8 E: C6 and C9 on opposite sides

N1: at (0.354, -6.335, -1.440)
C2: at (0.029, -5.165, -2.258)
C3: at (0.550, -3.928, -1.604)
C4: at (-0.207, -2.862, -1.306)
C5: at (0.302, -1.658, -0.687)
C6: at (-0.463, -0.583, -0.405)
C7: at (0.043, 0.626, 0.197)
C8: at (-0.731, 1.700, 0.446)
C9: at (-0.309, 2.968, 1.038)
C10: at (0.979, 3.188, 1.541)
C11: at (1.337, 4.412, 2.085)
C12: at (0.393, 5.426, 2.124)
F13: at (0.740, 6.613, 2.649)
C14: at (-0.890, 5.252, 1.645)
C15: at (-1.231, 4.018, 1.106)
H16: at (-0.156, -6.297, -0.567)
H17: at (0.073, -7.184, -1.911)
H18: at (-1.041, -5.043, -2.458)
H19: at (0.525, -5.300, -3.222)
H20: at (1.606, -3.926, -1.357)
H21: at (-1.267, -2.882, -1.544)
H22: at (1.361, -1.633, -0.449)
H23: at (-1.521, -0.610, -0.646)
H24: at (1.100, 0.643, 0.438)
H25: at (-1.781, 1.640, 0.176)
H26: at (1.714, 2.397, 1.516)
H27: at (2.328, 4.590, 2.476)
H28: at (-1.597, 6.066, 1.694)
H29: at (-2.232, 3.865, 0.725)

**CC(C)C1C=CC=C1**

Bonds of each atom but hydrogen, with their lengths:
C1: C2 1.524, H9 1.091, H10 1.090, H11 1.090
C2: C1 1.524, C3 1.523, C4 1.540, H12 1.094
C3: C2 1.523, H13 1.090, H14 1.090, H15 1.090
C4: C2 1.540, C5 1.505, C8 1.502, H16 1.097
C5: C4 1.505, C6 1.345, H17 1.079
C6: C5 1.345, C7 1.467, H18 1.080
C7: C6 1.467, C8 1.346, H19 1.079
C8: C4 1.502, C7 1.346, H20 1.080

C1: at (-0.132, 1.126, -1.956)
C2: at (0.637, 0.569, -0.764)
C3: at (1.134, -0.841, -1.055)
C4: at (-0.213, 0.629, 0.519)
C5: at (-1.417, -0.273, 0.537)
C6: at (-1.378, -1.062, 1.626)
C7: at (-0.165, -0.761, 2.394)
C8: at (0.518, 0.212, 1.763)
H9: at (-0.995, 0.499, -2.187)
H10: at (-0.490, 2.137, -1.762)
H11: at (0.502, 1.154, -2.842)
H12: at (1.506, 1.211, -0.592)
H13: at (1.710, -1.241, -0.221)
H14: at (1.769, -0.846, -1.941)
H15: at (0.296, -1.514, -1.238)
H16: at (-0.551, 1.666, 0.640)
H17: at (-2.193, -0.263, -0.212)
H18: at (-2.115, -1.800, 1.906)
H19: at (0.120, -1.249, 3.313)
H20: at (1.456, 0.647, 2.076)

**CS(=O)(=O)[C@H](Cl)CCCO**

Bonds of each atom but hydrogen, with their lengths:
C1: S2 1.763, H11 1.087, H12 1.084, H13 1.087
S2: C1 1.763, O3 1.431, O4 1.442, C5 1.806
O3: S2 1.431
O4: S2 1.442
C5: S2 1.806, Cl6 1.780, C7 1.525, H14 1.086
Cl6: C5 1.780
C7: C5 1.525, C8 1.529, H15 1.092, H16 1.089
C8: C7 1.529, C9 1.520, H17 1.092, H18 1.090
C9: C8 1.520, O10 1.418, H19 1.090, H20 1.093
O10: C9 1.418, H21 0.965

C5 [C@H]: H14, Cl6, C7 anticlockwise seen from S2

C1: at (-2.976, -0.597, -0.263)
S2: at (-1.291, -0.930, 0.134)
O3: at (-0.997, -2.296, -0.177)
O4: at (-1.065, -0.443, 1.472)
C5: at (-0.324, 0.132, -0.961)
Cl6: at (-0.953, -0.018, -2.619)
C7: at (1.149, -0.264, -0.942)
C8: at (1.863, -0.172, 0.407)
C9: at (1.960, 1.231, 0.984)
O10: at (0.700, 1.824, 1.251)
H11: at (-3.543, -1.119, 0.504)
H12: at (-3.207, -0.980, -1.250)
H13: at (-3.149, 0.474, -0.196)
H14: at (-0.486, 1.153, -0.628)
H15: at (1.644, 0.391, -1.662)
H16: at (1.216, -1.281, -1.327)
H17: at (2.880, -0.541, 0.258)
H18: at (1.396, -0.837, 1.133)
H19: at (2.457, 1.895, 0.276)
H20: at (2.568, 1.202, 1.892)
H21: at (0.158, 1.175, 1.715)